Electron affinities of radicals (calculated, gas phase, 298.15 K, ±2 kJ/mol)

{"radical": "COC(=O)[C](C)O", "anion": "COC(=O)[C-](C)O", "electron_affinity_kj_per_mol": 100}
{"radical": "NC(=O)[CH]C=CCCc1ccccc1", "anion": "NC(=O)[CH-]C=CCCc1ccccc1", "electron_affinity_kj_per_mol": 149}
{"radical": "[O]OC1CCCC1c1ccccc1", "anion": "[O-]OC1CCCC1c1ccccc1", "electron_affinity_kj_per_mol": 155}
{"radical": "COC(=O)C(C)[O]", "anion": "COC(=O)C(C)[O-]", "electron_affinity_kj_per_mol": 231}
{"radical": "[NH]C(=O)CC=CCCc1ccccc1", "anion": "[NH-]C(=O)CC=CCCc1ccccc1", "electron_affinity_kj_per_mol": 291}